Isomers, computed (isolated molecules, 298.15 K, from a machine-learned potential, ±0.2 kcal/mol)

C7H4BFN6O5S3:

| isomer | ΔH relative to the lowest isomer listed (kcal/mol) |
| --- | --- |
| O=S(=O)(NC#Cc1nsc(F)n1)c1nnc(B(O)O/C=N\O)s1 | 0.0 |
| O=S(=O)(NC#Cc1nsc(F)n1)c1nnc(B(O)O/C=N/O)s1 | 0.9 |

C9H10O:

| isomer | ΔH relative to the lowest isomer listed (kcal/mol) |
| --- | --- |
| C=CC/C=C\c1ccco1 | 1.4 |
| C=CC/C=C/c1ccco1 | 0.0 |

C10H12O2:

| isomer | ΔH relative to the lowest isomer listed (kcal/mol) |
| --- | --- |
| C#CC[C@H]1CCC=C[C@@H]1C(=O)O | 0.0 |
| C#CC[C@H]1CCC=C[C@H]1C(=O)O | 0.9 |

C9H18N2O2S:

| isomer | ΔH relative to the lowest isomer listed (kcal/mol) |
| --- | --- |
| NC[C@]1(N)C[C@H]2CCO[C@@H]2[C@@H](CO)S1 | 0.9 |
| NC[C@]1(N)C[C@H]2CCO[C@H]2[C@@H](CO)S1 | 0.9 |
| NC[C@]1(N)C[C@@H]2CCO[C@H]2[C@@H](CO)S1 | 0.5 |
| NC[C@]1(N)C[C@@H]2CCO[C@H]2[C@H](CO)S1 | 0.0 |